# Isomers (calculated, gas phase, 298.15 K, ±0.2 kcal/mol)

## C9H9NO4

{"isomer": "O=C1NC(=O)[C@H](c2ccco2)[C@H]1CO", "delta_h_relative_to_the_lowest_isomer_listed_kcal_per_mol": 0.0}
{"isomer": "O=C1NC(=O)[C@H](c2ccco2)[C@@H]1CO", "delta_h_relative_to_the_lowest_isomer_listed_kcal_per_mol": 1.1}

## C5H10ClNO2S

{"isomer": "CN(/C=C/S(C)(=O)=O)CCl", "delta_h_relative_to_the_lowest_isomer_listed_kcal_per_mol": 0.0}
{"isomer": "CN(/C=C\\S(C)(=O)=O)CCl", "delta_h_relative_to_the_lowest_isomer_listed_kcal_per_mol": 6.6}